Relaxed molecules, computed positions (Å). Atoms in no particular order

atom,x (Å),y (Å),z (Å)
H1,2.027,0.366,-1.649
C2,1.667,0.946,-0.817
H3,-2.639,-2.445,2.503
C4,0.579,1.952,-0.967
H5,0.242,0.754,0.855
C6,0.304,0.676,-0.217
C7,-1.340,-1.229,-0.287
H8,0.668,2.844,-0.369
C9,-0.497,-0.369,-0.870
H10,-0.389,-0.437,-1.948
O11,2.502,1.963,1.077
O12,3.834,0.730,-0.117
N13,-2.460,-2.306,1.525
C14,-1.625,-1.291,1.171
H15,-1.858,-1.942,-0.917
H16,0.168,2.065,-1.959
N17,2.749,1.241,0.124
O18,-1.181,-0.509,1.993
H19,-2.746,-3.009,0.872

Bonds of each atom but hydrogen, with their lengths:
C2: H1 1.076, C4 1.489, C6 1.513, N17 1.464
C4: C2 1.489, C6 1.505, H8 1.078, H16 1.080
C6: C2 1.513, C4 1.505, H5 1.077, C9 1.470
C7: C9 1.338, C14 1.487, H15 1.083
C9: C6 1.470, C7 1.338, H10 1.086
O11: N17 1.221
O12: N17 1.223
N13: H3 1.004, C14 1.361, H19 1.001
C14: C7 1.487, N13 1.361, O18 1.218
N17: C2 1.464, O11 1.221, O12 1.223
O18: C14 1.218

Double bonds: C7=C9, O11=N17, C14=O18

SMILES: NC(=O)/C=C\[C@@H]1C[C@H]1[N+](=O)[O-]

Atoms in the order of the SMILES: N13, C14, O18, C7, C9, C6, C4, C2, N17, O11, O12

---

atom,x (Å),y (Å),z (Å)
H1,1.982,-0.063,-0.935
C2,0.658,0.424,0.743
C3,1.213,-0.536,-0.326
H4,1.118,0.265,1.719
H5,0.386,2.074,-0.635
H6,1.833,2.196,0.368
O7,-1.686,0.629,1.414
H8,-0.329,-0.170,-1.827
C9,0.786,1.897,0.364
H10,0.237,2.521,1.065
H11,-2.906,-0.647,0.081
C12,-0.010,-0.966,-1.152
H13,-0.828,-2.050,0.503
C14,-0.811,0.041,0.825
O15,-2.395,-1.192,-0.531
H16,0.161,-1.864,-1.740
C17,-1.073,-1.149,-0.079
H18,1.661,-1.413,0.144

Bonds of each atom but hydrogen, with their lengths:
C2: C3 1.540, H4 1.091, C9 1.526, C14 1.520
C3: H1 1.089, C2 1.540, C12 1.537, H18 1.091
O7: C14 1.208
C9: C2 1.526, H5 1.091, H6 1.089, H10 1.087
C12: C3 1.537, H8 1.091, H16 1.087, C17 1.521
C14: C2 1.520, O7 1.208, C17 1.517
O15: H11 0.966, C17 1.398
C17: C12 1.521, H13 1.100, C14 1.517, O15 1.398

Double bond: O7=C14

SMILES: C[C@@H]1CC[C@H](O)C1=O

Atoms in the order of the SMILES: C9, C2, C3, C12, C17, O15, C14, O7

---

atom,x (Å),y (Å),z (Å)
C1,-0.323,2.531,-1.544
H2,-2.699,1.370,0.767
H3,0.143,2.092,-2.428
C4,-0.633,-1.987,0.288
H5,-2.026,1.169,-1.609
H6,1.422,-1.318,0.168
C7,-0.771,0.501,0.066
C8,-1.682,1.628,0.510
C9,0.802,-2.026,0.719
C10,1.592,3.347,0.123
O11,2.745,-3.349,0.841
H12,-2.345,-0.957,-0.290
H13,3.066,-4.254,0.745
H14,2.358,3.676,0.780
H15,0.910,-1.752,1.774
C16,-1.270,1.525,-0.921
C17,0.729,2.987,-0.638
C18,1.423,-3.388,0.571
H19,-1.132,-2.944,0.213
H20,-0.891,3.400,-1.884
C21,-1.305,-0.868,0.006
H22,0.263,0.614,0.364
O23,0.855,-4.404,0.272
H24,-1.232,2.407,1.106

Bonds of each atom but hydrogen, with their lengths:
C1: H3 1.091, C16 1.516, C17 1.461, H20 1.092
C4: C9 1.499, H19 1.082, C21 1.335
C7: C8 1.516, C16 1.507, C21 1.471, H22 1.082
C8: H2 1.080, C7 1.516, C16 1.493, H24 1.079
C9: C4 1.499, H6 1.091, H15 1.095, C18 1.504
C10: H14 1.061, C17 1.206
O11: H13 0.965, C18 1.350
C16: C1 1.516, H5 1.082, C7 1.507, C8 1.493
C17: C1 1.461, C10 1.206
C18: C9 1.504, O11 1.350, O23 1.202
C21: C4 1.335, C7 1.471, H12 1.085
O23: C18 1.202

Double bonds: C4=C21, C18=O23
Triple bond: C10#C17

SMILES: C#CC[C@@H]1C[C@H]1/C=C\CC(=O)O

Atoms in the order of the SMILES: C10, C17, C1, C16, C8, C7, C21, C4, C9, C18, O23, O11

---

atom,x (Å),y (Å),z (Å)
H1,-0.953,1.893,-2.677
C2,-0.318,1.099,-0.015
H3,1.388,0.402,1.118
O4,-1.064,-1.478,0.800
C5,0.113,0.538,-1.356
C6,-0.233,-0.912,1.463
H7,1.837,0.648,-2.658
H8,0.083,1.093,2.076
H9,-1.879,0.458,-2.211
H10,-1.506,2.395,-0.711
C11,0.303,0.475,1.206
O12,0.339,-1.447,2.552
C13,1.495,1.087,-1.721
C14,-0.885,0.824,-2.467
H15,2.241,0.866,-0.958
H16,0.435,-3.059,3.757
C17,-0.142,-2.753,2.893
H18,0.189,-0.544,-1.233
H19,0.007,-3.440,2.065
H20,-0.566,0.335,-3.386
H21,-1.201,-2.710,3.134
H22,1.451,2.169,-1.848
N23,-1.133,2.058,0.176

Bonds of each atom but hydrogen, with their lengths:
C2: C5 1.516, C11 1.505, N23 1.273
O4: C6 1.204
C5: C2 1.516, C13 1.531, C14 1.521, H18 1.092
C6: O4 1.204, C11 1.509, O12 1.341
C11: C2 1.505, H3 1.091, C6 1.509, H8 1.090
O12: C6 1.341, C17 1.433
C13: C5 1.531, H7 1.090, H15 1.090, H22 1.090
C14: H1 1.092, C5 1.521, H9 1.090, H20 1.089
C17: O12 1.433, H16 1.083, H19 1.086, H21 1.087
N23: C2 1.273, H10 1.020

Double bonds: C2=N23, O4=C6

SMILES: COC(=O)CC(=N)C(C)C

Atoms in the order of the SMILES: C17, O12, C6, O4, C11, C2, N23, C5, C14, C13

---

atom,x (Å),y (Å),z (Å)
S1,0.252,0.108,-3.343
H2,-0.504,-1.252,-0.130
H3,2.831,-2.596,0.672
C4,0.300,-0.095,-1.734
C5,-0.808,1.113,1.199
C6,1.873,-2.131,0.492
H7,-1.821,2.372,2.570
C8,1.365,-2.065,-0.738
C9,0.043,-1.417,-1.059
H10,1.045,1.880,-1.363
H11,1.340,-1.716,1.337
N12,-0.555,1.473,-0.088
H13,-2.714,2.159,1.054
C14,0.634,1.047,-0.800
H15,-1.242,2.006,-0.588
C16,-2.083,1.663,1.788
H17,1.350,0.712,-0.049
O18,-0.052,0.405,1.841
H19,-0.540,-2.051,-1.723
H20,1.917,-2.461,-1.585
H21,-2.633,0.846,2.248

Bonds of each atom but hydrogen, with their lengths:
S1: C4 1.622
C4: S1 1.622, C9 1.506, C14 1.513
C5: N12 1.360, C16 1.508, O18 1.219
C6: H3 1.080, C8 1.332, H11 1.082
C8: C6 1.332, C9 1.507, H20 1.086
C9: H2 1.091, C4 1.506, C8 1.507, H19 1.088
N12: C5 1.360, C14 1.450, H15 1.003
C14: C4 1.513, H10 1.086, N12 1.450, H17 1.090
C16: C5 1.508, H7 1.088, H13 1.088, H21 1.087
O18: C5 1.219

Double bonds: S1=C4, C5=O18, C6=C8

SMILES: C=CCC(=S)CNC(C)=O

Atoms in the order of the SMILES: C6, C8, C9, C4, S1, C14, N12, C5, C16, O18

---

atom,x (Å),y (Å),z (Å)
H1,2.437,1.085,2.059
H2,2.650,0.455,0.413
H3,-1.599,0.712,-1.602
F4,0.158,-0.014,-3.270
O5,0.948,1.697,-0.992
C6,0.042,0.742,1.066
H7,-2.084,0.938,1.181
F8,0.780,-1.493,-1.831
C9,-1.339,0.140,1.214
H10,-0.895,-1.677,0.140
F11,-1.165,-1.629,-2.746
C12,-0.857,0.054,-1.144
O13,0.978,-0.252,1.441
H14,-1.441,-0.394,2.155
H15,-2.506,-1.052,-0.222
C16,2.322,0.205,1.422
C17,-0.261,-0.768,-2.256
C18,0.172,0.958,-0.446
H19,2.926,-0.608,1.811
C20,-1.478,-0.770,-0.013
H21,0.212,1.669,1.618

Bonds of each atom but hydrogen, with their lengths:
F4: C17 1.331
O5: C18 1.203
C6: C9 1.514, O13 1.416, C18 1.533, H21 1.092
F8: C17 1.338
C9: C6 1.514, H7 1.092, H14 1.087, C20 1.534
F11: C17 1.341
C12: H3 1.092, C17 1.506, C18 1.537, C20 1.531
O13: C6 1.416, C16 1.420
C16: H1 1.092, H2 1.090, O13 1.420, H19 1.085
C17: F4 1.331, F8 1.338, F11 1.341, C12 1.506
C18: O5 1.203, C6 1.533, C12 1.537
C20: C9 1.534, H10 1.089, C12 1.531, H15 1.086

Double bond: O5=C18

SMILES: CO[C@@H]1CC[C@H](C(F)(F)F)C1=O

Atoms in the order of the SMILES: C16, O13, C6, C9, C20, C12, C17, F8, F11, F4, C18, O5